Bonds broken and formed, calculated (isolated molecules, 298.15 K, bond dissociation enthalpies in kJ/mol, ±2 kJ/mol):

FC(F)(F)C1CCCC1 + F → FC1CCCC1C(F)(F)F + [H][H]
Broken: C-H in FC(F)(F)C1CCCC1 404.8, F-H in F 570.3
Formed: C-F in FC1CCCC1C(F)(F)F 469.2, H-H in [H][H] 435.4
ΔH = 975.1 - 904.6 = 70.5 kJ/mol

CC(C)CC(=O)c1cccc(S)c1 + O → CC(O)CC(=O)c1cccc(S)c1 + C
Broken: C-C in CC(C)CC(=O)c1cccc(S)c1 370.2, O-H in O 496.4
Formed: C-O in CC(O)CC(=O)c1cccc(S)c1 409.7, C-H in C 438.0
ΔH = 866.6 - 847.7 = 18.9 kJ/mol